# Effects of one substituent (computed, gas phase, 298.15 K, from a machine-learned potential, ±0.03 eV)

## Bond dissociation enthalpy

substituent,molecule,product,bond dissociation enthalpy (eV)
methylthio,CSCNC(=O)c1cccc(C(F)(F)F)c1,CSC[N]C(=O)c1cccc(C(F)(F)F)c1 + [H],4.574
tert-butyl,CC(C)(C)CNC(=O)c1cccc(C(F)(F)F)c1,CC(C)(C)C[N]C(=O)c1cccc(C(F)(F)F)c1 + [H],4.589
hydroxymethyl,O=C(NCCO)c1cccc(C(F)(F)F)c1,O=C([N]CCO)c1cccc(C(F)(F)F)c1 + [H],4.600
isopropyl,CC(C)CNC(=O)c1cccc(C(F)(F)F)c1,CC(C)C[N]C(=O)c1cccc(C(F)(F)F)c1 + [H],4.614
amino,NCNC(=O)c1cccc(C(F)(F)F)c1,NC[N]C(=O)c1cccc(C(F)(F)F)c1 + [H],4.632
methoxy,COCNC(=O)c1cccc(C(F)(F)F)c1,COC[N]C(=O)c1cccc(C(F)(F)F)c1 + [H],4.666
methoxycarbonyl,COC(=O)CNC(=O)c1cccc(C(F)(F)F)c1,COC(=O)C[N]C(=O)c1cccc(C(F)(F)F)c1 + [H],4.709
chloro,O=C(NCCl)c1cccc(C(F)(F)F)c1,O=C([N]CCl)c1cccc(C(F)(F)F)c1 + [H],4.718

substituent,molecule,product,bond dissociation enthalpy (eV)
ethynyl,C#CCC#CCC#N,C#C[CH]C#CCC#N + [H],3.516
amino,N#CCC#CCN,N#CCC#C[CH]N + [H],3.538
methoxy,COCC#CCC#N,CO[CH]C#CCC#N + [H],3.646
methoxycarbonyl,COC(=O)CC#CCC#N,COC(=O)[CH]C#CCC#N + [H],3.728
chloro,N#CCC#CCCl,N#CCC#C[CH]Cl + [H],3.795
ethyl,CCCC#CCC#N,CC[CH]C#CCC#N + [H],3.888
isopropyl,CC(C)CC#CCC#N,CC(C)[CH]C#CCC#N + [H],3.910
hydroxymethyl,N#CCC#CCCO,N#CCC#C[CH]CO + [H],3.951

## Hydrolysis of the C(=O)-N bond with O

substituent,molecule,product,reaction enthalpy (eV)
fluoro,O=C(O)c1cccc(C(=O)NCF)c1,NCF + O=C(O)c1cccc(C(=O)O)c1,0.014
methoxy,COCNC(=O)c1cccc(C(=O)O)c1,COCN + O=C(O)c1cccc(C(=O)O)c1,0.169
hydroxymethyl,O=C(O)c1cccc(C(=O)NCCO)c1,NCCO + O=C(O)c1cccc(C(=O)O)c1,0.244
vinyl,C=CCNC(=O)c1cccc(C(=O)O)c1,C=CCN + O=C(O)c1cccc(C(=O)O)c1,0.246
hydroxy,O=C(O)c1cccc(C(=O)NCO)c1,NCO + O=C(O)c1cccc(C(=O)O)c1,0.252
H,CNC(=O)c1cccc(C(=O)O)c1,CN + O=C(O)c1cccc(C(=O)O)c1,0.275
amino,NCNC(=O)c1cccc(C(=O)O)c1,NCN + O=C(O)c1cccc(C(=O)O)c1,0.278
methyl,CCNC(=O)c1cccc(C(=O)O)c1,CCN + O=C(O)c1cccc(C(=O)O)c1,0.280